# Bonds broken and formed (computed, isolated molecules, 298.15 K, bond dissociation enthalpies in kJ/mol, ±2 kJ/mol)

ClCCc1cccs1 + bromine, BrBr -> ClCCc1ccc(Br)s1 + hydrogen bromide, Br
Broken: C-H in ClCCc1cccs1 493, Br-Br in bromine, BrBr 192
Formed: C-Br in ClCCc1ccc(Br)s1 350, H-Br in hydrogen bromide, Br 365
ΔH = 685 - 715 = -30 kJ/mol

Clc1ccc(C(Cl)Cc2ccco2)cc1 + ammonia, N -> NC(Cc1ccco1)c1ccc(Cl)cc1 + hydrogen chloride, Cl
Broken: C-Cl in Clc1ccc(C(Cl)Cc2ccco2)cc1 308, N-H in ammonia, N 449
Formed: C-N in NC(Cc1ccco1)c1ccc(Cl)cc1 321, Cl-H in hydrogen chloride, Cl 431
ΔH = 757 - 752 = 5 kJ/mol